Relaxed molecules, calculated positions (Å). Atoms in the order of the SMILES, hydrogens last

COC(=O)/C=C/CN(C)C

atom x y z
C1 -1.04 -4.56 0.33
O2 -1.02 -3.27 -0.28
C3 -0.77 -2.26 0.58
O4 -0.56 -2.43 1.75
C5 -0.76 -0.96 -0.13
C6 -0.50 0.17 0.52
C7 -0.49 1.52 -0.11
N8 0.74 2.24 0.18
C9 1.87 1.61 -0.48
C10 0.62 3.62 -0.25
H11 -0.09 -4.77 0.80
H12 -1.23 -5.26 -0.48
H13 -1.83 -4.62 1.07
H14 -0.98 -0.98 -1.19
H15 -0.27 0.12 1.58
H16 -1.32 2.10 0.31
H17 -0.67 1.43 -1.19
H18 1.77 1.61 -1.57
H19 1.97 0.58 -0.14
H20 2.78 2.15 -0.22
H21 0.45 3.71 -1.33
H22 -0.21 4.10 0.27
H23 1.54 4.16 -0.01

Bonds of each atom but hydrogen, with their lengths:
C1: O2 1.43, H11 1.08, H12 1.09, H13 1.08
O2: C1 1.43, C3 1.35
C3: O2 1.35, O4 1.20, C5 1.48
O4: C3 1.20
C5: C3 1.48, C6 1.33, H14 1.08
C6: C5 1.33, C7 1.49, H15 1.09
C7: C6 1.49, N8 1.45, H16 1.10, H17 1.10
N8: C7 1.45, C9 1.45, C10 1.45
C9: N8 1.45, H18 1.09, H19 1.09, H20 1.09
C10: N8 1.45, H21 1.10, H22 1.09, H23 1.09

Double bonds: C3=O4, C5=C6

CO/C=N/CF

atom x y z
C1 -1.26 -1.25 -1.12
O2 0.09 -1.48 -0.71
C3 0.64 -0.50 0.00
N4 0.03 0.56 0.30
C5 0.69 1.57 1.06
F6 2.01 1.24 1.39
H7 -1.54 -2.13 -1.70
H8 -1.33 -0.35 -1.72
H9 -1.90 -1.15 -0.25
H10 1.67 -0.73 0.27
H11 0.73 2.49 0.48
H12 0.16 1.73 1.99

Bonds of each atom but hydrogen, with their lengths:
C1: O2 1.43, H7 1.09, H8 1.08, H9 1.08
O2: C1 1.43, C3 1.33
C3: O2 1.33, N4 1.26, H10 1.09
N4: C3 1.26, C5 1.43
C5: N4 1.43, F6 1.40, H11 1.09, H12 1.08
F6: C5 1.40

Double bond: C3=N4

C/C=C/c1cccc(OC(C)=O)c1

atom x y z
C1 -1.64 -0.64 -3.94
C2 -1.11 -0.41 -2.56
C3 -1.62 -0.98 -1.46
C4 -1.14 -0.77 -0.09
C5 -1.98 -1.10 0.98
C6 -1.57 -0.89 2.29
C7 -0.31 -0.36 2.56
C8 0.52 -0.05 1.49
O9 1.80 0.39 1.80
C10 2.22 1.58 1.27
C11 3.64 1.84 1.69
O12 1.54 2.28 0.58
C13 0.13 -0.26 0.18
H14 -1.96 0.29 -4.40
H15 -0.86 -1.06 -4.59
H16 -2.48 -1.33 -3.93
H17 -0.28 0.27 -2.47
H18 -2.49 -1.63 -1.57
H19 -2.96 -1.51 0.78
H20 -2.23 -1.14 3.11
H21 0.03 -0.19 3.57
H22 3.75 1.71 2.76
H23 3.91 2.85 1.40
H24 4.29 1.13 1.19
H25 0.81 -0.02 -0.62

Bonds of each atom but hydrogen, with their lengths:
C1: C2 1.50, H14 1.09, H15 1.10, H16 1.09
C2: C1 1.50, C3 1.34, H17 1.08
C3: C2 1.34, C4 1.47, H18 1.09
C4: C3 1.47, C5 1.40, C13 1.39
C5: C4 1.40, C6 1.39, H19 1.08
C6: C5 1.39, C7 1.39, H20 1.08
C7: C6 1.39, C8 1.39, H21 1.08
C8: C7 1.39, O9 1.39, C13 1.38
O9: C8 1.39, C10 1.37
C10: O9 1.37, C11 1.50, O12 1.20
C11: C10 1.50, H22 1.08, H23 1.08, H24 1.08
O12: C10 1.20
C13: C4 1.39, C8 1.38, H25 1.08

Double bonds: C2=C3, C10=O12
Aromatic bonds: C4:C5, C4:C13, C5:C6, C6:C7, C7:C8, C8:C13

C#CCC[C@H](Br)C(=O)OC

atom x y z
C1 0.26 -3.27 0.53
C2 0.88 -2.34 0.08
C3 1.59 -1.20 -0.49
C4 0.76 -0.46 -1.54
C5 -0.54 0.06 -0.97
Br6 -1.61 0.87 -2.39
C7 -0.33 1.14 0.07
O8 0.65 1.82 0.15
O9 -1.38 1.22 0.89
C10 -1.28 2.26 1.87
H11 -0.28 -4.09 0.93
H12 1.87 -0.51 0.31
H13 2.52 -1.54 -0.95
H14 1.34 0.38 -1.93
H15 0.53 -1.13 -2.37
H16 -1.16 -0.74 -0.56
H17 -1.21 3.23 1.38
H18 -0.41 2.11 2.50
H19 -2.19 2.20 2.46

Bonds of each atom but hydrogen, with their lengths:
C1: C2 1.20, H11 1.06
C2: C1 1.20, C3 1.46
C3: C2 1.46, C4 1.53, H12 1.09, H13 1.09
C4: C3 1.53, C5 1.51, H14 1.09, H15 1.09
C5: C4 1.51, Br6 1.95, C7 1.51, H16 1.09
Br6: C5 1.95
C7: C5 1.51, O8 1.20, O9 1.33
O8: C7 1.20
O9: C7 1.33, C10 1.43
C10: O9 1.43, H17 1.09, H18 1.08, H19 1.09

Double bond: C7=O8
Triple bond: C1#C2

CCO/C=C\C(F)F

atom x y z
C1 1.34 -0.83 2.13
C2 0.35 0.20 1.65
O3 0.09 -0.06 0.27
C4 -0.79 0.79 -0.31
C5 -1.11 0.73 -1.60
C6 -0.53 -0.28 -2.52
F7 -1.52 -1.01 -3.11
F8 0.14 0.34 -3.54
H9 1.57 -0.65 3.18
H10 2.26 -0.76 1.56
H11 0.93 -1.83 2.03
H12 0.75 1.21 1.75
H13 -0.59 0.14 2.21
H14 -1.22 1.54 0.34
H15 -1.82 1.43 -2.01
H16 0.16 -0.96 -2.04

Bonds of each atom but hydrogen, with their lengths:
C1: C2 1.51, H9 1.09, H10 1.08, H11 1.09
C2: C1 1.51, O3 1.43, H12 1.09, H13 1.10
O3: C2 1.43, C4 1.35
C4: O3 1.35, C5 1.33, H14 1.08
C5: C4 1.33, C6 1.48, H15 1.08
C6: C5 1.48, F7 1.36, F8 1.37, H16 1.08
F7: C6 1.36
F8: C6 1.37

Double bond: C4=C5

C[C@H](N)c1ccc(F)cc1

atom x y z
C1 -0.44 -1.43 -1.84
C2 0.42 -0.25 -1.42
N3 1.82 -0.66 -1.44
C4 0.04 0.22 -0.03
C5 -0.81 1.31 0.13
C6 -1.21 1.72 1.40
C7 -0.73 1.04 2.50
F8 -1.11 1.43 3.73
C9 0.12 -0.04 2.37
C10 0.51 -0.44 1.10
H11 -0.28 -2.26 -1.16
H12 -0.17 -1.76 -2.85
H13 -1.49 -1.16 -1.83
H14 0.22 0.58 -2.11
H15 2.43 0.12 -1.23
H16 2.07 -1.00 -2.36
H17 -1.17 1.84 -0.74
H18 -1.87 2.57 1.54
H19 0.48 -0.55 3.26
H20 1.19 -1.28 0.98

Bonds of each atom but hydrogen, with their lengths:
C1: C2 1.52, H11 1.08, H12 1.10, H13 1.08
C2: C1 1.52, N3 1.46, C4 1.52, H14 1.10
N3: C2 1.46, H15 1.01, H16 1.01
C4: C2 1.52, C5 1.39, C10 1.39
C5: C4 1.39, C6 1.39, H17 1.08
C6: C5 1.39, C7 1.38, H18 1.09
C7: C6 1.38, F8 1.35, C9 1.38
F8: C7 1.35
C9: C7 1.38, C10 1.39, H19 1.09
C10: C4 1.39, C9 1.39, H20 1.09

Aromatic bonds: C4:C5, C4:C10, C5:C6, C6:C7, C7:C9, C9:C10